**Computed reaction energies (isolated molecules, 298.15 K, from a machine-learned potential, ±0.8 kcal/mol)**

reaction: type; heat of reaction (kcal/mol); Gibbs energy of reaction (kcal/mol)
- COc1nc2ccc(C3CC3)cc2[nH]1 + [H][H] -> COc1nc2ccc(C(C)C)cc2[nH]1: opening of the three-membered ring with hydrogen; -36.7; -28.9
- COc1nc2ccc(C3CC3)cc2[nH]1 + ClCl -> COc1nc2c(Cl)cc(C3CC3)cc2[nH]1 + Cl: chlorination of the aromatic ring; -28.9; -28.4
- COc1nc2ccc(C3CC3)cc2[nH]1 + [H][H] -> CCCc1ccc2nc(OC)[nH]c2c1: opening of the three-membered ring with hydrogen; -35.9; -28.2
- COc1nc2ccc(C3CC3)cc2[nH]1 + ClCl -> COc1nc2ccc(C3(Cl)CC3)cc2[nH]1 + Cl: chlorination of a saturated carbon; -29.1; -28.5
- COc1nc2ccc(C3CC3)cc2[nH]1 + O[N+](=O)[O-] -> COc1nc2cc([N+](=O)[O-])c(C3CC3)cc2[nH]1 + O: nitration of the aromatic ring with nitric acid; -28.9; -27.4
- COc1nc2ccc(C3CC3)cc2[nH]1 + ClCl -> ClCOc1nc2ccc(C3CC3)cc2[nH]1 + Cl: chlorination of a saturated carbon; -28.4; -27.6
- COc1nc2ccc(C3CC3)cc2[nH]1 + ClCl -> COc1nc2ccc(C3CC3)c(Cl)c2[nH]1 + Cl: chlorination of the aromatic ring; -29.9; -29.5
- COc1nc2ccc(C3CC3)cc2[nH]1 + O[N+](=O)[O-] -> COc1nc2ccc(C3CC3)c([N+](=O)[O-])c2[nH]1 + O: nitration of the aromatic ring with nitric acid; -30.6; -28.7
- COc1nc2ccc(CN)cc2[nH]1 + ClCl -> NCc1ccc2nc(OCCl)[nH]c2c1 + Cl: chlorination of a saturated carbon; -28.5; -27.6
- COc1nc2ccc(CN)cc2[nH]1 + ClCl -> COc1nc2ccc(C(N)Cl)cc2[nH]1 + Cl: chlorination of a saturated carbon; -34.3; -33.3
- COc1nc2ccc(CN)cc2[nH]1 + C -> CN + COc1nc2ccc(C)cc2[nH]1: exchange of groups with methane; 4.5; 2.0
- COc1nc2ccc(CN)cc2[nH]1 + O[N+](=O)[O-] -> COc1nc2c([N+](=O)[O-])cc(CN)cc2[nH]1 + O: nitration of the aromatic ring with nitric acid; -27.5; -26.2
- COc1nc2ccc(CN)cc2[nH]1 + ClCl -> COc1nc2cc(Cl)c(CN)cc2[nH]1 + Cl: chlorination of the aromatic ring; -29.8; -28.9
- COc1nc2ccc(CN)cc2[nH]1 + ClCl -> COc1nc2ccc(CN)c(Cl)c2[nH]1 + Cl: chlorination of the aromatic ring; -30.5; -29.8
- COc1nc2ccc(CN)cc2[nH]1 + O[N+](=O)[O-] -> COc1nc2cc([N+](=O)[O-])c(CN)cc2[nH]1 + O: nitration of the aromatic ring with nitric acid; -29.7; -27.6